Bond strengths, computed (isolated molecules, 298.15 K, from a machine-learned potential, ±2 kJ/mol):

ON=CC[SiH3]:

| bond | radicals formed | bond dissociation enthalpy (kJ/mol) |
| --- | --- | --- |
| N-O | [OH] (hydroxyl radical) + [N]=CC[SiH3] | 262 |
| C-Si | [CH2]C=NO + [SiH3] | 306 |
| O-H | [O]N=CC[SiH3] + [H] (hydrogen atom) | 356 |
| C-H | ON=C[CH][SiH3] + [H] (hydrogen atom) | 361 |
| Si-H | ON=CC[SiH2] + [H] (hydrogen atom) | 386 |
| C-C | [CH]=NO + [CH2][SiH3] | 401 |
| C-H | ON=[C]C[SiH3] + [H] (hydrogen atom) | 434 |

ON=CCc1ccc(C(F)(F)F)cc1:

| bond | radicals formed | bond dissociation enthalpy (kJ/mol) |
| --- | --- | --- |
| N-O | [OH] (hydroxyl radical) + [N]=CCc1ccc(C(F)(F)F)cc1 | 260 |
| C-H | ON=C[CH]c1ccc(C(F)(F)F)cc1 + [H] (hydrogen atom) | 331 |
| C-C | [CH]=NO + [CH2]c1ccc(C(F)(F)F)cc1 | 354 |
| O-H | [O]N=CCc1ccc(C(F)(F)F)cc1 + [H] (hydrogen atom) | 354 |
| C-C | [CH2]C=NO + FC(F)(F)c1cc[c]cc1 | 371 |
| C-H | ON=[C]Cc1ccc(C(F)(F)F)cc1 + [H] (hydrogen atom) | 440 |
| C-C | ON=CCc1cc[c]cc1 + F[C](F)F | 464 |
| C-H | ON=CCc1[c]cc(C(F)(F)F)cc1 + [H] (hydrogen atom) | 474 |
| C-H | ON=CCc1c[c]c(C(F)(F)F)cc1 + [H] (hydrogen atom) | 478 |
| C-F | ON=CCc1ccc([C](F)F)cc1 + [F] (fluorine atom) | 499 |